## Electron affinities of radicals (computed, isolated molecules, 298.15 K, from a machine-learned potential, ±0.02 eV)

{"radical": "[C]#Cc1ccc(CC#C)s1", "anion": "[C-]#Cc1ccc(CC#C)s1", "electron_affinity_ev": 3.117}
{"radical": "[C]#CCc1ccc(-c2ccc(OC)cc2)s1", "anion": "[C-]#CCc1ccc(-c2ccc(OC)cc2)s1", "electron_affinity_ev": 3.178}
{"radical": "[C]#CCc1ccc(C#C)s1", "anion": "[C-]#CCc1ccc(C#C)s1", "electron_affinity_ev": 3.267}
{"radical": "[C]#CCc1ccc(-c2ccc(F)cc2)s1", "anion": "[C-]#CCc1ccc(-c2ccc(F)cc2)s1", "electron_affinity_ev": 3.283}